Computed bond dissociation enthalpy by substituent (gas phase, 298.15 K, ±0.02 eV)

substituent	molecule	product	bond dissociation enthalpy (eV)
tert-butyl	CC(C)(C)CC(N)CC(F)(F)F	CC(C)(C)CC([NH])CC(F)(F)F + [H]	4.377
acetamido	CC(=O)NCC(N)CC(F)(F)F	CC(=O)NCC([NH])CC(F)(F)F + [H]	4.408
methoxy	COCC(N)CC(F)(F)F	COCC([NH])CC(F)(F)F + [H]	4.413
dimethylamino	CN(C)CC(N)CC(F)(F)F	CN(C)CC([NH])CC(F)(F)F + [H]	4.414
mercapto	NC(CS)CC(F)(F)F	[NH]C(CS)CC(F)(F)F + [H]	4.425

substituent	molecule	product	bond dissociation enthalpy (eV)
acetamido	CC(=O)NCC(C)C(F)(F)F	CC(=O)N[CH]C(C)C(F)(F)F + [H]	4.080
acetoxy	CC(=O)OCC(C)C(F)(F)F	CC(=O)O[CH]C(C)C(F)(F)F + [H]	4.275
isopropyl	CC(C)CC(C)C(F)(F)F	CC(C)[CH]C(C)C(F)(F)F + [H]	4.330
aminomethyl	CC(CCN)C(F)(F)F	CC([CH]CN)C(F)(F)F + [H]	4.337
H	CC(C)C(F)(F)F	[CH2]C(C)C(F)(F)F + [H]	4.464